Electron affinities of radicals, calculated (gas phase, 298.15 K, ±0.5 kcal/mol)

radical,anion,electron affinity (kcal/mol)
[CH2]C(=O)c1cccc(NC[N+](=O)[O-])c1,[CH2-]C(=O)c1cccc(NC[N+](=O)[O-])c1,52.0
CC(=O)c1cccc([N]C[N+](=O)[O-])c1,CC(=O)c1cccc([N-]C[N+](=O)[O-])c1,64.0
[O]C(=O)c1cc2ccccc2o1,O=C([O-])c1cc2ccccc2o1,89.6
[C]#CC(C)(O)OC,[C-]#CC(C)(O)OC,77.7
C#CC(C)([O])OC,C#CC(C)([O-])OC,64.4
[NH]S(=O)(=O)C1CCNC1,[NH-]S(=O)(=O)C1CCNC1,75.8
NS(=O)(=O)[C]1CCNC1,NS(=O)(=O)[C-]1CCNC1,43.2
[NH]C(=O)CNS(=O)(=O)c1cccc(N)c1,[NH-]C(=O)CNS(=O)(=O)c1cccc(N)c1,83.2
NC(=O)[CH]NS(=O)(=O)c1cccc(N)c1,NC(=O)[CH-]NS(=O)(=O)c1cccc(N)c1,43.8
NC(=O)C[N]S(=O)(=O)c1cccc(N)c1,NC(=O)C[N-]S(=O)(=O)c1cccc(N)c1,81.7
[NH]c1cccc(S(=O)(=O)NCC(N)=O)c1,[NH-]c1cccc(S(=O)(=O)NCC(N)=O)c1,59.8
COC1CCN([S])C(=O)C1,COC1CCN([S-])C(=O)C1,48.0
COC1[CH]C(=O)N(S)CC1,COC1[CH-]C(=O)N(S)CC1,49.0
CC(C)C[N]C(=O)OCC#N,CC(C)C[N-]C(=O)OCC#N,74.0
CC(C)CNC(=O)O[CH]C#N,CC(C)CNC(=O)O[CH-]C#N,35.3